Computed reaction enthalpies from bond strengths (gas phase, 298.15 K, bond dissociation enthalpies in kJ/mol, from a machine-learned potential, ±1.9 kJ/mol)

FC(Cl)CCl + C -> CC(F)Cl + CCl: ΔH 3 kJ/mol
  broken: C-C in FC(Cl)CCl 370, C-H in C 438
  formed: C-C in CC(F)Cl 390, C-H in CCl 415

C=CC(C)CCCC + Cl -> C=CC(Cl)CCCC + C: ΔH 9 kJ/mol
  broken: C-C in C=CC(C)CCCC 314, Cl-H in Cl 431
  formed: C-Cl in C=CC(Cl)CCCC 298, C-H in C 438